A relaxed molecule, computed positions (Å). Atoms in the order of the SMILES, hydrogens last

atom x y z
C1 -2.787 1.454 -0.335
S2 -1.249 1.505 0.519
O3 -0.573 2.732 0.227
O4 -1.448 1.090 1.873
C5 -0.287 0.169 -0.294
O6 -1.076 -0.980 -0.252
C7 -0.029 0.575 -1.690
N8 0.175 0.867 -2.791
C9 1.018 0.039 0.492
C10 1.891 -1.030 -0.098
C11 2.471 -2.071 0.746
O12 1.318 -2.354 -0.059
H13 -3.225 0.471 -0.199
H14 -3.399 2.224 0.130
H15 -2.616 1.683 -1.383
H16 -0.492 -1.735 -0.086
H17 1.537 0.997 0.491
H18 0.744 -0.213 1.517
H19 2.371 -0.803 -1.043
H20 2.286 -2.047 1.811
H21 3.369 -2.577 0.421

SMILES: CS(=O)(=O)[C@@](O)(C#N)C[C@H]1CO1